## Computed reaction enthalpies from bond strengths (gas phase, 298.15 K, bond dissociation enthalpies in kJ/mol, ±2 kJ/mol)

CC(=O)NCNC(=O)C(N)N + hydrogen, [H][H] -> CC(=O)NCNC(=O)CN + ammonia, N; broken C-N in CC(=O)NCNC(=O)C(N)N 320, H-H in hydrogen, [H][H] 435; formed C-H in CC(=O)NCNC(=O)CN 358, N-H in ammonia, N 449; ΔH 755 - 807 = -52 kJ/mol

CC(=O)NCNC(=O)C(N)OC(C)=O + chloromethane, CCl -> CNC(=O)C(N)OC(C)=O + CC(=O)NCCl; broken N-C in CC(=O)NCNC(=O)C(N)OC(C)=O 410, C-Cl in chloromethane, CCl 350; formed N-C in CNC(=O)C(N)OC(C)=O 413, C-Cl in CC(=O)NCCl 323; ΔH 760 - 736 = 24 kJ/mol

CC(=O)NCNC(=O)C(N)Oc1ccccc1 + chlorine, ClCl -> hydrogen chloride, Cl + CC(=O)NCNC(=O)C(N)Oc1cccc(Cl)c1; broken H-C in CC(=O)NCNC(=O)C(N)Oc1ccccc1 472, Cl-Cl in chlorine, ClCl 242; formed H-Cl in hydrogen chloride, Cl 431, C-Cl in CC(=O)NCNC(=O)C(N)Oc1cccc(Cl)c1 406; ΔH 714 - 837 = -123 kJ/mol

CC(=O)OC(N)C(=O)NCBr + ammonia, N -> hydrazine, NN + CC(=O)OCC(=O)NCBr; broken N-C in CC(=O)OC(N)C(=O)NCBr 358, N-H in ammonia, N 449; formed N-N in hydrazine, NN 274, C-H in CC(=O)OCC(=O)NCBr 386; ΔH 807 - 660 = 147 kJ/mol